Enthalpies of homolysis of CC(=O)CC1CC1C=COc1ccccc1, calculated (isolated molecules, 298.15 K, machine-learned potential, ±3 kJ/mol)

bond: radicals formed | enthalpy of homolysis (kJ/mol)
C-C: CC(=O)CC1[CH]C1 + [CH]=COc1ccccc1 | 481
C-H: CC(=O)CC1CC1C=COc1[c]cccc1 + hydrogen atom, [H] | 478
C-H: CC(=O)CC1CC1C=COc1cc[c]cc1 + hydrogen atom, [H] | 475
C-H: CC(=O)CC1CC1C=COc1c[c]ccc1 + hydrogen atom, [H] | 471
C-H: CC(=O)CC1CC1C=[C]Oc1ccccc1 + hydrogen atom, [H] | 459
C-H: CC(=O)CC1[CH]C1C=COc1ccccc1 + hydrogen atom, [H] | 458
C-H: CC(=O)CC1CC1[C]=COc1ccccc1 + hydrogen atom, [H] | 456
C-H: CC(=O)C[C]1CC1C=COc1ccccc1 + hydrogen atom, [H] | 442
C-H: [CH2]C(=O)CC1CC1C=COc1ccccc1 + hydrogen atom, [H] | 412
C-C: [CH2]C(C)=O + [CH]1CC1C=COc1ccccc1 | 394
C-H: CC(=O)CC1C[C]1C=COc1ccccc1 + hydrogen atom, [H] | 392
C-H: CC(=O)[CH]C1CC1C=COc1ccccc1 + hydrogen atom, [H] | 372
C-C: methyl radical, [CH3] + O=[C]CC1CC1C=COc1ccccc1 | 360
C-C: acetyl radical, C[C]=O + [CH2]C1CC1C=COc1ccccc1 | 343
C-O: [CH]=CC1CC1CC(C)=O + phenoxy radical, [O]c1ccccc1 | 339
C-O: CC(=O)CC1CC1C=C[O] + phenyl radical, [c]1ccccc1 | 316